## Computed electron affinities of radicals (gas phase, 298.15 K, from a machine-learned potential, ±0.02 eV)

radical: anion, electron affinity (eV)
- COC(=O)C(C[NH])CC(C)C: COC(=O)C(C[NH-])CC(C)C, 1.125
- COC(=O)[C](CN)CC(C)C: COC(=O)[C-](CN)CC(C)C, 1.733